# Computed heats of reaction (gas phase, 298.15 K, ±0.9 kcal/mol)

| reaction | type | heat of reaction (kcal/mol) | Gibbs energy of reaction (kcal/mol) | log10 K |
| --- | --- | --- | --- | --- |
| N#CC1C(=O)NC1c1ccc(N)cc1[N+](=O)[O-] + O (water) -> N#CC1C(=O)NC1c1ccc(N)cc1 + O[N+](=O)[O-] (nitric acid) | reverse of the nitration of the aromatic ring with nitric acid | 28.7 | 26.5 | -19.5 |